# Bond dissociation enthalpy by substituent (calculated, gas phase, 298.15 K, ±1.9 kJ/mol)

| substituent | molecule | product | bond dissociation enthalpy (kJ/mol) |
| --- | --- | --- | --- |
| dimethylamino | CN(C)CC(O)CC1CC1 | CN(C)CC(O)[CH]C1CC1 + [H] | 408 |
| tert-butyl | CC(C)(C)CC(O)CC1CC1 | CC(C)(C)CC(O)[CH]C1CC1 + [H] | 409 |
| cyano | N#CCC(O)CC1CC1 | N#CCC(O)[CH]C1CC1 + [H] | 409 |
| carbamoyl | NC(=O)CC(O)CC1CC1 | NC(=O)CC(O)[CH]C1CC1 + [H] | 410 |
| H | CC(O)CC1CC1 | CC(O)[CH]C1CC1 + [H] | 410 |
| carboxy | O=C(O)CC(O)CC1CC1 | O=C(O)CC(O)[CH]C1CC1 + [H] | 412 |
| ethynyl | C#CCC(O)CC1CC1 | C#CCC(O)[CH]C1CC1 + [H] | 412 |
| hydroxy | OCC(O)CC1CC1 | OCC(O)[CH]C1CC1 + [H] | 415 |